Enthalpies of homolysis (calculated, gas phase, 298.15 K, some bonds left out, machine-learned potential, ±0.5 kcal/mol):

O=C(OC[N+](=O)[O-])c1cccc([N+](=O)[O-])c1

bond: radicals formed | enthalpy of homolysis (kcal/mol)
C-H: O=C(OC[N+](=O)[O-])c1[c]c([N+](=O)[O-])ccc1 + [H] | 116.8
C-H: O=C(OC[N+](=O)[O-])c1cc[c]c([N+](=O)[O-])c1 + [H] | 115.9
C-H: O=C(OC[N+](=O)[O-])c1[c]ccc([N+](=O)[O-])c1 + [H] | 114.9
C-H: O=C(OC[N+](=O)[O-])c1c[c]cc([N+](=O)[O-])c1 + [H] | 114.1
C-C: O=[C]OC[N+](=O)[O-] + O=[N+]([O-])c1c[c]ccc1 | 110.2
C-O: O=[C]c1cccc([N+](=O)[O-])c1 + [O]C[N+](=O)[O-] | 99.5
C-H: O=C(O[CH][N+](=O)[O-])c1cccc([N+](=O)[O-])c1 + [H] | 97.9
C-O: [O]C(=O)c1cccc([N+](=O)[O-])c1 + [CH2][N+](=O)[O-] | 88.1
C-N: O=C(OC[N+](=O)[O-])c1c[c]ccc1 + O=[N+][O-] | 72.3
C-N: [CH2]OC(=O)c1cccc([N+](=O)[O-])c1 + O=[N+][O-] | 57.9

COC(CCl)(OC)SC

C-H: [CH2]OC(CCl)(OC)SC + [H] | 97.7
C-H: COC([CH]Cl)(OC)SC + [H] | 96.4
C-H: [CH2]SC(CCl)(OC)OC + [H] | 93.6
C-Cl: [CH2]C(OC)(OC)SC + [Cl] | 84.2
C-O: C[O] + CO[C](CCl)SC | 82.4
C-C: CO[C](OC)SC + [CH2]Cl | 81.9
C-S: COC([S])(CCl)OC + [CH3] | 76.4
C-S: CO[C](CCl)OC + C[S] | 66.2

CC(=O)c1cocc1C(=O)O

C-H: CC(=O)c1co[c]c1C(=O)O + [H] | 122.5
C-H: CC(=O)c1[c]occ1C(=O)O + [H] | 119.4
C-C: CC(=O)c1[c]coc1 + O=[C]O | 114.5
O-H: CC(=O)c1cocc1C([O])=O + [H] | 114.0
C-O: CC(=O)c1cocc1[C]=O + [OH] | 112.0
C-C: C[C]=O + O=C(O)c1[c]coc1 | 106.9
C-H: [CH2]C(=O)c1cocc1C(=O)O + [H] | 96.8
C-C: [CH3] + O=[C]c1cocc1C(=O)O | 89.2

CC(C)(C)c1cc(C2CC2)cc([N+](=O)[O-])n1

C-H: CC(C)(C)c1cc(C2CC2)[c]c([N+](=O)[O-])n1 + [H] | 114.9
C-C: CC(C)(C)c1c[c]cc([N+](=O)[O-])n1 + [CH]1CC1 | 114.5
C-H: CC(C)(C)c1[c]c(C2CC2)cc([N+](=O)[O-])n1 + [H] | 112.3
C-H: CC(C)(C)c1cc(C2[CH]C2)cc([N+](=O)[O-])n1 + [H] | 108.7
C-H: [CH2]C(C)(C)c1cc(C2CC2)cc([N+](=O)[O-])n1 + [H] | 102.3
C-H: CC(C)(C)c1cc([C]2CC2)cc([N+](=O)[O-])n1 + [H] | 99.0
C-C: C[C](C)C + O=[N+]([O-])c1cc(C2CC2)c[c]n1 | 98.5
C-C: [CH3] + C[C](C)c1cc(C2CC2)cc([N+](=O)[O-])n1 | 75.8
C-N: CC(C)(C)c1cc(C2CC2)c[c]n1 + O=[N+][O-] | 67.3

C#Cc1cccc(NC(=O)CBr)c1

C-C: [C]#C + O=C(CBr)Nc1c[c]ccc1 | 139.5
C-H: [C]#Cc1cccc(NC(=O)CBr)c1 + [H] | 131.0
C-H: C#Cc1[c]ccc(NC(=O)CBr)c1 + [H] | 114.7
C-H: C#Cc1[c]c(NC(=O)CBr)ccc1 + [H] | 114.7
C-H: C#Cc1cc[c]c(NC(=O)CBr)c1 + [H] | 113.7
C-H: C#Cc1c[c]cc(NC(=O)CBr)c1 + [H] | 113.0
C-N: C#Cc1c[c]ccc1 + [NH]C(=O)CBr | 112.4
N-H: C#Cc1cccc([N]C(=O)CBr)c1 + [H] | 100.4
C-H: C#Cc1cccc(NC(=O)[CH]Br)c1 + [H] | 93.9
C-C: C#Cc1cccc(N[C]=O)c1 + [CH2]Br | 86.3
C-N: C#Cc1cccc([NH])c1 + O=[C]CBr | 84.7
C-Br: C#Cc1cccc(NC([CH2])=O)c1 + [Br] | 65.8

N#CCOC(=O)C(O)CO

C-C: [C]#N + [CH2]OC(=O)C(O)CO | 114.2
O-H: N#CCOC(=O)C([O])CO + [H] | 111.4
O-H: N#CCOC(=O)C(O)C[O] + [H] | 108.3
C-O: N#CC[O] + O=[C]C(O)CO | 101.8
C-O: [CH2]C(O)C(=O)OCC#N + [OH] | 97.4
C-H: N#CCOC(=O)C(O)[CH]O + [H] | 96.2
C-C: N#CCO[C]=O + O[CH]CO | 91.6
C-H: N#C[CH]OC(=O)C(O)CO + [H] | 91.5
C-O: N#CCOC(=O)[CH]CO + [OH] | 91.4
C-H: N#CCOC(=O)[C](O)CO + [H] | 85.8
C-O: [CH2]C#N + [O]C(=O)C(O)CO | 79.2
C-C: N#CCOC(=O)[CH]O + [CH2]O | 74.3

Cc1cccc(NCS)c1

C-H: Cc1[c]ccc(NCS)c1 + [H] | 113.6
C-H: Cc1c[c]cc(NCS)c1 + [H] | 112.4
C-H: Cc1cc[c]c(NCS)c1 + [H] | 112.4
C-H: Cc1[c]c(NCS)ccc1 + [H] | 111.9
C-C: [CH3] + SCNc1c[c]ccc1 | 103.1
C-N: Cc1c[c]ccc1 + [NH]CS | 100.8
C-H: [CH2]c1cccc(NCS)c1 + [H] | 89.9
N-H: Cc1cccc([N]CS)c1 + [H] | 89.5
C-H: Cc1cccc(N[CH]S)c1 + [H] | 89.1
S-H: Cc1cccc(NC[S])c1 + [H] | 87.9
C-N: Cc1cccc([NH])c1 + [CH2]S | 67.9
C-S: [CH2]Nc1cccc(C)c1 + [SH] | 67.1